# Conformers, calculated (gas phase, atoms numbered as in the SMILES, hydrogens last, ±0.4 kJ/mol)

## C=COCOC(F)(F)F

| conformer | shape | ΔE (kJ/mol) |
| --- | --- | --- |
| 1 | C1-C2-O3-C4 9°; C2-O3-C4-O5 -72°; O3-C4-O5-C6 -74°; C4-O5-C6-F7 -171° | 0.00 |
| 2 | C1-C2-O3-C4 -168°; C2-O3-C4-O5 68°; O3-C4-O5-C6 79°; C4-O5-C6-F7 -65° | 3.52 |
| 3 | C1-C2-O3-C4 6°; C2-O3-C4-O5 -77°; O3-C4-O5-C6 165°; C4-O5-C6-F7 -65° | 4.94 |
| 4 | C1-C2-O3-C4 -1°; C2-O3-C4-O5 178°; O3-C4-O5-C6 92°; C4-O5-C6-F7 65° | 7.68 |
| 5 | C1-C2-O3-C4 170°; C2-O3-C4-O5 -74°; O3-C4-O5-C6 167°; C4-O5-C6-F7 -64° | 8.42 |

## C=COCP(C)C

| conformer | shape | ΔE (kJ/mol) |
| --- | --- | --- |
| 1 | C1-C2-O3-C4 0°; C2-O3-C4-P5 180°; O3-C4-P5-C6 51° | 0.00 |
| 2 | C1-C2-O3-C4 1°; C2-O3-C4-P5 -179°; O3-C4-P5-C6 -173° | 5.70 |
| 3 | C1-C2-O3-C4 5°; C2-O3-C4-P5 -102°; O3-C4-P5-C6 -52° | 8.15 |
| 4 | C1-C2-O3-C4 3°; C2-O3-C4-P5 -81°; O3-C4-P5-C6 -171° | 9.03 |
| 5 | C1-C2-O3-C4 -171°; C2-O3-C4-P5 180°; O3-C4-P5-C6 -51° | 9.04 |

## C=COCS(C)(=O)=O

| conformer | shape | ΔE (kJ/mol) |
| --- | --- | --- |
| 1 | C1-C2-O3-C4 175°; C2-O3-C4-S5 81°; O3-C4-S5-C6 56° | 0.00 |
| 2 | C1-C2-O3-C4 -175°; C2-O3-C4-S5 80°; O3-C4-S5-C6 54° | 0.08 |
| 3 | C1-C2-O3-C4 13°; C2-O3-C4-S5 -94°; O3-C4-S5-C6 -54° | 1.14 |
| 4 | C1-C2-O3-C4 0°; C2-O3-C4-S5 177°; O3-C4-S5-C6 57° | 1.19 |
| 5 | C1-C2-O3-C4 3°; C2-O3-C4-S5 -102°; O3-C4-S5-C6 59° | 7.23 |

## C=COC[SiH3]

| conformer | shape | ΔE (kJ/mol) |
| --- | --- | --- |
| 1 | C1-C2-O3-C4 0°; C2-O3-C4-Si5 -180° | 0.00 |
| 2 | C1-C2-O3-C4 0°; C2-O3-C4-Si5 -82° | 6.49 |
| 3 | C1-C2-O3-C4 -173°; C2-O3-C4-Si5 -179° | 9.94 |
| 4 | C1-C2-O3-C4 -164°; C2-O3-C4-Si5 79° | 13.80 |

## C=COCc1ccc(C(F)(F)F)cc1

| conformer | shape | ΔE (kJ/mol) |
| --- | --- | --- |
| 1 | C1-C2-O3-C4 4°; C2-O3-C4-C5 -75°; O3-C4-C5-C6 150°; C7-C8-C9-F10 -34° | 0.00 |
| 2 | C1-C2-O3-C4 3°; C2-O3-C4-C5 -75°; O3-C4-C5-C6 -33°; C7-C8-C9-F10 -153° | 0.02 |
| 3 | C1-C2-O3-C4 0°; C2-O3-C4-C5 180°; O3-C4-C5-C6 -89°; C7-C8-C9-F10 -89° | 0.77 |
| 4 | C1-C2-O3-C4 169°; C2-O3-C4-C5 -72°; O3-C4-C5-C6 -27°; C7-C8-C9-F10 -96° | 6.46 |
| 5 | C1-C2-O3-C4 -161°; C2-O3-C4-C5 -168°; O3-C4-C5-C6 -150°; C7-C8-C9-F10 -86° | 9.48 |

## C=COCc1ccccc1

| conformer | shape | ΔE (kJ/mol) |
| --- | --- | --- |
| 1 | C1-C2-O3-C4 0°; C2-O3-C4-C5 -178°; O3-C4-C5-C6 -127° | 0.00 |
| 2 | C1-C2-O3-C4 3°; C2-O3-C4-C5 -74°; O3-C4-C5-C6 147° | 0.22 |
| 3 | C1-C2-O3-C4 176°; C2-O3-C4-C5 -69°; O3-C4-C5-C6 144° | 6.33 |
| 4 | C1-C2-O3-C4 171°; C2-O3-C4-C5 173°; O3-C4-C5-C6 -46° | 9.82 |